**Reaction enthalpies from bond strengths (computed, gas phase, 298.15 K, bond dissociation enthalpies in kJ/mol, ±2 kJ/mol)**

C=CCC=CC(=O)CN + O -> C=CCC=CC(=O)CO + N; broken C-N in C=CCC=CC(=O)CN 339.8, O-H in O 496.4; formed C-O in C=CCC=CC(=O)CO 381.1, N-H in N 448.6; ΔH 836.2 - 829.7 = 6.5 kJ/mol